## Geometry (computed, isolated molecules, Å, at the energy minimum)

26
C10H11NO4
C -0.9033 -1.6119 3.0122
H 4.0036 -0.9905 -2.8545
H -0.2346 2.6361 1.0965
H -0.8768 -2.3262 3.8228
H 1.1738 0.0342 0.9018
H -3.0452 -1.4538 3.0069
H -3.0987 0.1806 1.1536
C -0.9705 0.2224 0.9114
H -1.9734 1.1580 -0.7059
O 3.1443 -0.8263 -3.2623
H 0.9439 0.4280 -3.5301
C -2.1218 -1.1223 2.5533
O 2.5536 -0.7016 -1.0977
O 0.8674 1.8806 -1.5635
H -0.7592 3.2828 -0.2930
C 0.0517 1.0633 -1.2284
C -1.0254 1.2725 -0.1726
C 0.2481 -0.2697 1.3736
C 0.8883 -0.4002 -2.8264
C 0.2798 -1.1847 2.4207
H 1.2293 -1.5681 2.7666
C -2.1531 -0.2077 1.5080
H 0.5557 -1.2956 -3.3447
O -0.0587 -0.1506 -1.8080
C 2.2669 -0.6478 -2.2593
N -0.9860 2.5986 0.4188
SMILES: N[C@@H](C(=O)OCC(=O)O)c1ccccc1

23
C7H10F3NO2
F -0.0149 4.2639 0.6067
C 0.2703 2.9710 0.4304
H 1.1308 -3.0633 1.7042
C -0.4791 -1.1633 -0.7343
H 2.0481 -0.5193 0.1783
F 1.5969 2.8356 0.4773
H 1.6887 -0.6145 1.9592
C 1.1514 -2.4501 0.8168
H -2.4117 -1.7637 -0.6649
C 1.4846 -0.9914 0.9695
C -0.9941 0.2546 -0.7650
N -1.5592 -2.0490 -1.1313
O 0.0079 1.1239 -1.0514
C -0.2968 2.4976 -0.8882
H 0.1872 3.0458 -1.6905
O -2.1204 0.5855 -0.5164
C 0.0800 -1.4094 0.6527
H 0.3402 -1.2397 -1.4520
H -0.6523 -1.3261 1.4458
H -1.3480 -2.9931 -0.8366
H -1.3703 2.6656 -0.8920
F -0.2378 2.2899 1.4578
H 1.4986 -2.9503 -0.0761
SMILES: N[C@@H](C(=O)OCC(F)(F)F)C1CC1

18
C4H5F3N2O4
F -1.7844 1.8469 3.0683
O 0.5323 0.5403 0.7115
O -0.6351 -2.2694 -0.1842
H 1.7324 -1.1539 -0.5190
H -0.7584 2.1672 0.7303
O -0.7312 0.8882 -1.1337
H 1.8571 -1.1647 -2.9304
H 0.6490 -0.0434 -2.9986
H 0.5434 2.1437 1.9615
F -0.4628 0.1555 3.2914
C 0.1267 0.2974 -0.5429
C -0.1822 1.5507 1.4142
N 1.4025 -0.4129 -2.4346
C 0.9338 -0.8227 -1.1765
F -2.0085 0.1154 1.7947
O -0.0680 -2.6915 -2.2402
N -0.0248 -2.0432 -1.2140
C -1.1218 0.8966 2.4021
SMILES: N[C@@H](C(=O)OCC(F)(F)F)[N+](=O)[O-]

26
C10H10F3NO2
H 2.0057 -0.8108 0.5310
H 0.6434 1.5165 -3.6117
H -1.7694 -0.0542 3.0186
H 2.8383 2.0094 -2.5816
F -1.8497 2.5065 3.2302
H 3.5121 0.8450 -0.5042
F -2.0388 2.5681 1.0821
C -0.4459 -1.6281 -0.3328
H -3.2379 0.5576 2.1959
F -0.2328 1.8135 1.9745
H -0.8671 -0.1386 -2.5682
C 0.0952 0.0743 -2.1210
C 0.9448 1.0080 -2.7069
N 0.1117 -2.9615 -0.1826
C 2.1772 1.2844 -2.1289
O -1.8293 -0.2183 0.9523
O -0.2892 -1.4413 2.0647
C -1.5581 1.8544 2.1004
H 0.7178 -2.9850 0.6281
C 0.4746 -0.5927 -0.9606
C 1.7113 -0.3074 -0.3811
C 2.5577 0.6269 -0.9621
C -2.1570 0.4678 2.1482
H -1.3559 -1.6774 -0.9307
C -0.8267 -1.1232 1.0400
H 0.6681 -3.1938 -0.9936
SMILES: N[C@@H](C(=O)OCC(F)(F)F)c1ccccc1

22
C6H10N2O4
O -0.6741 -0.6589 0.5020
H -1.6604 -1.6716 -1.4632
H -1.3619 2.2604 1.1615
C 0.5954 1.2435 1.3394
C -0.2965 2.4246 1.0959
O -0.1543 -1.0421 -3.8478
N -0.3544 -0.6376 -2.7189
H 1.3570 2.9930 2.4737
H 0.6789 -0.7806 2.0635
H -0.8597 0.0627 2.3680
O 1.3499 -1.2756 -0.2808
C 0.1548 -1.1822 -0.3866
C 0.5039 2.3428 2.3630
H 0.8920 -3.0046 -1.9587
O -0.4354 0.5288 -2.3749
N -0.1188 -2.9845 -1.9436
H -0.4800 -3.2965 -2.8323
H 0.0087 3.1328 0.3423
C -0.5842 -1.7027 -1.6100
H 1.5055 1.1856 0.7620
C -0.0399 -0.0670 1.6661
H -0.0263 2.1297 3.2798
SMILES: N[C@@H](C(=O)OCC1CC1)[N+](=O)[O-]

25
C10H11NO3
C 1.2174 0.6888 0.6544
H -1.1993 -4.0046 1.8771
C 0.5330 -2.8990 1.0856
N 1.2625 1.8232 1.5609
H 0.3175 2.1365 1.7457
H -2.0584 1.9190 -3.4322
C -1.4015 1.6632 -2.6129
H 0.7929 -3.6622 0.3530
C -1.0698 0.7187 -0.4197
C 0.2952 0.9859 -0.5040
H 2.2218 0.5255 0.2521
C -1.9142 1.0564 -1.4719
O 0.8474 -1.6525 0.4968
H -1.4751 0.2205 0.4518
C -0.0399 1.9330 -2.7000
H 1.1147 -3.0671 1.9941
H 1.8619 1.8111 -1.7096
H -2.9699 0.8357 -1.4021
H 0.3650 2.4025 -3.5853
O -1.7540 -2.1786 1.2339
H 1.6429 1.5303 2.4529
C 0.8031 1.5968 -1.6475
O 0.6769 -0.7365 2.5407
C 0.8601 -0.6144 1.3585
C -0.9302 -3.0321 1.4280
SMILES: N[C@@H](C(=O)OCC=O)c1ccccc1